Tautomeric equilibria, computed (isolated molecules, 298.15 K, ±0.4 kcal/mol)

| tautomer A | tautomer B | ΔH (A to B) (kcal/mol) | ΔG (A to B) (kcal/mol) | B at equilibrium (%) |
| --- | --- | --- | --- | --- |
| COC(=O)CC(O)C(N)O | COC(O)=CC(O)C(N)O | 26.8 | 26.7 | <1 |
| CC(=O)ON1CCN=N1 | C=C(O)ON1CCN=N1 | 23.6 | 24.5 | <1 |
| C=CC(Cl)NC=CCO | C=CC(Cl)N=CCCO | -4.7 | -3.8 | >99 |